Reaction thermochemistry, calculated (isolated molecules, 298.15 K, machine-learned potential, ±0.6 kcal/mol)

{"reaction": "ClCn1cncn1 + Cl (hydrogen chloride) = Cn1cncn1 + ClCl (chlorine)", "type": "reverse of the chlorination of a saturated carbon", "delta_h_kcal_per_mol": 25.9}
{"reaction": "Cn1cnc(Cl)n1 + Cl (hydrogen chloride) = Cn1cncn1 + ClCl (chlorine)", "type": "reverse of the chlorination of the aromatic ring", "delta_h_kcal_per_mol": 26.9}
{"reaction": "Cn1cnc([N+](=O)[O-])n1 + O (water) = Cn1cncn1 + O[N+](=O)[O-] (nitric acid)", "type": "reverse of the nitration of the aromatic ring with nitric acid", "delta_h_kcal_per_mol": 22.4}
{"reaction": "Cn1ncnc1[N+](=O)[O-] + O (water) = Cn1cncn1 + O[N+](=O)[O-] (nitric acid)", "type": "reverse of the nitration of the aromatic ring with nitric acid", "delta_h_kcal_per_mol": 21.2}
{"reaction": "Cn1ncnc1Cl + Cl (hydrogen chloride) = Cn1cncn1 + ClCl (chlorine)", "type": "reverse of the chlorination of the aromatic ring", "delta_h_kcal_per_mol": 26.6}
{"reaction": "CC(C)(CN)C(N)=O + Br (hydrogen bromide) = CC(C)(CBr)C(N)=O + N (ammonia)", "type": "reverse of the exchange of bromine for amino", "delta_h_kcal_per_mol": -3.1}
{"reaction": "CC(C)(C)CBr + NC=O (formamide) = CC(C)(CBr)C(N)=O + C (methane)", "type": "reverse of the exchange of groups with methane", "delta_h_kcal_per_mol": -6.8}
{"reaction": "CC (ethane) + CC(CBr)C(N)=O = CC(C)(CBr)C(N)=O + C (methane)", "type": "reverse of the exchange of groups with methane", "delta_h_kcal_per_mol": -4.3}
{"reaction": "CC(C)(CCl)C(N)=O + Br (hydrogen bromide) = CC(C)(CBr)C(N)=O + Cl (hydrogen chloride)", "type": "reverse of the exchange of bromine for chlorine", "delta_h_kcal_per_mol": -2.2}
{"reaction": "CC(CCl)(CBr)C(N)=O + Cl (hydrogen chloride) = CC(C)(CBr)C(N)=O + ClCl (chlorine)", "type": "reverse of the chlorination of a saturated carbon", "delta_h_kcal_per_mol": 26.7}
{"reaction": "CC(C)(CBr)C(=O)O + N (ammonia) = CC(C)(CBr)C(N)=O + O (water)", "type": "reverse of the hydrolysis of the C(=O)-N bond", "delta_h_kcal_per_mol": -1.1}
{"reaction": "CC(C)(C(N)=O)C(Cl)Br + Cl (hydrogen chloride) = CC(C)(CBr)C(N)=O + ClCl (chlorine)", "type": "reverse of the chlorination of a saturated carbon", "delta_h_kcal_per_mol": 26.0}